Reaction thermochemistry (calculated, isolated molecules, 298.15 K, machine-learned potential, ±3 kJ/mol)

reaction: reaction enthalpy (kJ/mol)
O=C(O)c1cc(S)cc(Br)n1 + O[N+](=O)[O-] (nitric acid) -> O=C(O)c1nc(Br)cc(S)c1[N+](=O)[O-] + O (water): -74.1
O=C(O)c1cc(S)cc(Br)n1 + Cl (hydrogen chloride) -> O=C(O)c1cc(S)cc(Cl)n1 + Br (hydrogen bromide): 2.4
O=C(O)c1cc(S)cc(Br)n1 + O[N+](=O)[O-] (nitric acid) -> O=C(O)c1cc(S)c([N+](=O)[O-])c(Br)n1 + O (water): -79.5
O=C(O)c1cc(S)cc(Br)n1 + CN (methylamine) -> CNC(=O)c1cc(S)cc(Br)n1 + O (water): -44.4
O=C(O)c1cc(S)cc(Br)n1 + CO (methanol) -> COC(=O)c1cc(S)cc(Br)n1 + O (water): -9.4
O=C(O)c1cc(S)cc(Br)n1 + ClCl (chlorine) -> O=C(O)c1cc(S)c(Cl)c(Br)n1 + Cl (hydrogen chloride): -108.8
O=C(O)c1cc(S)cc(Br)n1 -> Sc1ccnc(Br)c1 + O=C=O (carbon dioxide): -16.4
O=C(O)c1cc(S)cc(Br)n1 + C (methane) -> Cc1cc(S)cc(Br)n1 + O=CO (formic acid): 31.4